Calculated enthalpies of isomers (isolated molecules, 298.15 K):

C8H11F3O2S2 (±1 kJ/mol):

isomer: ΔH relative to the lowest isomer listed (kJ/mol)
- FC(F)(F)O[C@]12OCCC[C@H]1CSCS2: 20
- FC(F)(F)O[C@]12OCCC[C@@H]1CSCS2: 0

C16H22N2O2S2 (±1.3 kJ/mol):

- C[C@H]1C[C@@H](N)[C@H]2NCS[C@H](C(=O)Oc3ccccc3)[C@]2(S)C1: 24
- C[C@H]1C[C@H](N)[C@H]2NCS[C@@H](C(=O)Oc3ccccc3)[C@@]2(S)C1: 23
- C[C@H]1C[C@@H](N)[C@H]2NCS[C@@H](C(=O)Oc3ccccc3)[C@@]2(S)C1: 13
- C[C@H]1C[C@@H](N)[C@H]2NCS[C@H](C(=O)Oc3ccccc3)[C@@]2(S)C1: 0

C12H20N2O4S (±1.2 kJ/mol):

- C#C[C@]1(O)CC[C@H](S(C)(=O)=O)[C@@H](/C=N/O)[C@H]1N(C)C: 22
- C#C[C@]1(O)CC[C@@H](S(C)(=O)=O)[C@H](/C=N/O)[C@@H]1N(C)C: 17
- C#C[C@]1(O)CC[C@@H](S(C)(=O)=O)[C@H](/C=N/O)[C@H]1N(C)C: 11
- C#C[C@]1(O)CC[C@H](S(C)(=O)=O)[C@@H](/C=N\O)[C@@H]1N(C)C: 0

C5H9N3O (±1.7 kJ/mol):

- CN(C)c1cc(N)on1: 89
- CN(C)c1cc(N)no1: 86
- CN(C)c1cc(O)[nH]n1: 32
- NCc1cc(CO)[nH]n1: 7
- NCc1cc(CO)n[nH]1: 0

C9H23N2O2PSSi (±1.1 kJ/mol):

- CP(C)[C@]1([Si](C)(C)C)NCC[C@H]1S(N)(=O)=O: 8
- CP(C)[C@]1([Si](C)(C)C)NCC[C@@H]1S(N)(=O)=O: 0

C8H12O2 (±1.9 kJ/mol):

- C=C/C=C(\CO)C(=O)CC: 99
- O=CCCC(=O)C1CCC1: 91
- C=C/C=C(\C)C(=O)CCO: 90
- CCC(=O)CC(=O)C1CC1: 71
- C=CCC(=O)CC(=O)CC: 59
- C=C/C=C(\O)C(=O)C(C)C: 59
- C=CC(=O)CCC(=O)CC: 43
- C[C@H]1C[C@@H](C2CC2)C(=O)O1: 31
- C[C@H]1C[C@@H](C2CC2)OC1=O: 29
- C=C[C@H]1C[C@H](CC)C(=O)O1: 9
- C=C[C@H]1C[C@@H](CC)OC1=O: 7
- C[C@H]1CCC(=O)[C@@H](C=O)C1: 0

C7H10O3 (±0.8 kJ/mol):

- CC(=O)O/C=C(/O)C1CC1: 18
- CC(=O)O/C=C(\O)C1CC1: 0

C8H13NO2 (±0.9 kJ/mol):

- CC[C@H]1CC[C@@H](C(N)=O)C1=O: 2
- CC[C@H]1CC[C@H](C(N)=O)C1=O: 0